## Reaction thermochemistry (calculated, isolated molecules, 298.15 K, ±3 kJ/mol)

| reaction | ΔH (kJ/mol) | ΔG (kJ/mol) |
| --- | --- | --- |
| CN(CCl)c1cocc1F + Cl (hydrogen chloride) = CN(C)c1cocc1F + ClCl (chlorine) | 138.4 | 136.2 |
| CN(C)c1coc(Cl)c1N + Cl (hydrogen chloride) = CN(C)c1cocc1N + ClCl (chlorine) | 117.9 | 116.4 |
| CN(C)c1c(S)coc1Cl + Cl (hydrogen chloride) = CN(C)c1cocc1S + ClCl (chlorine) | 105.8 | 104.0 |
| COC(=O)c1cocc1[N+](=O)[O-] + O (water) = COC(=O)c1ccoc1 + O[N+](=O)[O-] (nitric acid) | 86.5 | 80.9 |
| COc1ccoc1Cl + Cl (hydrogen chloride) = COc1ccoc1 + ClCl (chlorine) | 101.5 | 101.6 |
| N#Cc1cocc1OCCl + Cl (hydrogen chloride) = COc1cocc1C#N + ClCl (chlorine) | 121.9 | 119.2 |